Calculated forces (±0.009 eV/Å), one bond to hydrogen stretched or pressed. Atoms in the order of the SMILES, hydrogens last

molecule,bond,relaxed length (Å),length (Å),"force on H, away from its neighbour (eV/Å)",energy above the relaxed shape (eV)
CC(C)(C)/C=C(\c1ccco1)C1CC1,C3–H20,1.085,1.303,-4.136,0.548